# Calculated geometry of COc1cnccc1NC(C)=O, C8H10N2O2 (gas phase, Å, at the energy minimum)

Rotational constants (GHz): 1.421, 0.703, 0.473

22
C8H10N2O2
C -3.0156 0.2849 0.8897
O -1.7748 0.1642 0.2145
C -0.6631 0.0405 0.9958
C -0.6549 0.0141 2.3795
N 0.4667 -0.1111 3.1039
C 1.6096 -0.2116 2.4343
C 1.7157 -0.1957 1.0446
C 0.5530 -0.0683 0.2991
N 0.4735 -0.0429 -1.0906
C 1.5053 -0.1242 -1.9934
C 1.0662 -0.0294 -3.4339
O 2.6702 -0.2378 -1.6738
H -3.0280 1.1728 1.5225
H -3.2160 -0.5990 1.4956
H -3.7693 0.3771 0.1157
H -1.5752 0.0962 2.9395
H 2.5050 -0.3129 3.0329
H 2.6695 -0.2828 0.5543
H -0.4606 0.0459 -1.4531
H 1.0998 1.0145 -3.7441
H 1.7663 -0.5904 -4.0439
H 0.0567 -0.4041 -3.5892